Computed reaction energies (isolated molecules, 298.15 K, ±1.7 to 4 kJ/mol):

reaction: type; reaction enthalpy (kJ/mol)
CC(=O)Nc1ccc2ccc(C(C)=O)cc2n1 + [H][H] (hydrogen) -> CC(=O)Nc1ccc2ccc(C(C)O)cc2n1: hydrogenation of the C=O bond; -51.5
CC(=O)Nc1ccc2ccc(C(C)=O)cc2n1 + O[N+](=O)[O-] (nitric acid) -> CC(=O)Nc1ccc2c([N+](=O)[O-])cc(C(C)=O)cc2n1 + O (water): nitration of the aromatic ring with nitric acid; -107.8
CC(=O)Nc1ccc2ccc(C(C)=O)cc2n1 + C (methane) -> CC (ethane) + CC(=O)Nc1ccc2ccc(C=O)cc2n1: exchange of groups with methane; 36.4
CC(=O)Nc1ccc2ccc(C(C)=O)cc2n1 + CO (methanol) -> COC(C)(O)c1ccc2ccc(NC(C)=O)nc2c1: addition of methanol to the carbonyl group; -29.9
CCOc1cnns1 + O[N+](=O)[O-] (nitric acid) -> CCOc1snnc1[N+](=O)[O-] + O (water): nitration of the aromatic ring with nitric acid; -90.8
CCOc1cnns1 + ClCl (chlorine) -> CCOc1snnc1Cl + Cl (hydrogen chloride): chlorination of the aromatic ring; -107.6
CCOc1cnns1 + ClCl (chlorine) -> CC(Cl)Oc1cnns1 + Cl (hydrogen chloride): chlorination of a saturated carbon; -128.1
CCOc1cnns1 + ClCl (chlorine) -> ClCCOc1cnns1 + Cl (hydrogen chloride): chlorination of a saturated carbon; -107.7
CC([SiH3])CO + C (methane) -> CCO (ethanol) + CC[SiH3]: exchange of groups with methane; 9.5
CC([SiH3])CO -> CC([SiH3])C=O + [H][H] (hydrogen): loss of hydrogen from the alcohol; 61.0
CC([SiH3])CO + C (methane) -> CC(C)[SiH3] + CO (methanol): exchange of groups with methane; 24.0
CC([SiH3])CO -> C=C(C)[SiH3] + O (water): loss of water; 25.6